One bond to hydrogen stretched or pressed: calculated positions (Å) and forces (eV/Å, ±0.009); atoms in the order of the SMILES, hydrogens last

| molecule | bond | relaxed length (Å) | length (Å) | force on H, away from its neighbour (eV/Å) | energy above the relaxed shape (eV) |
| --- | --- | --- | --- | --- | --- |
| C[S@](=O)C[C@H](Cl)C1CC1 | C4–H13 | 1.09 | 1.01 | 3.70 | 0.15 |

## C[S@](=O)C[C@H](Cl)C1CC1

atom x y z Fx Fy Fz
C1 0.74 -2.24 2.21 -0.02 -0.01 0.01
S2 -0.12 -0.87 1.43 -0.04 -0.02 -0.02
O3 -1.48 -1.36 1.08 -0.01 0.00 0.01
C4 0.84 -0.93 -0.11 -3.22 -1.19 -0.70
C5 0.17 -0.06 -1.16 -0.10 -0.06 -0.01
Cl6 1.09 -0.29 -2.70 0.00 0.00 0.00
C7 0.11 1.39 -0.81 0.03 0.01 0.01
C8 -0.90 2.25 -1.51 0.01 0.04 -0.03
C9 -1.11 1.89 -0.08 -0.01 -0.01 0.02
H10 1.79 -1.97 2.35 0.01 0.00 0.00
H11 0.64 -3.12 1.59 0.00 0.00 0.00
H12 0.27 -2.40 3.17 0.01 0.01 0.00
H13 1.77 -0.60 0.09 3.42 1.21 0.73
H14 0.87 -1.97 -0.44 -0.06 0.01 0.00
H15 -0.83 -0.44 -1.36 0.02 0.02 0.00
H16 1.06 1.84 -0.57 -0.01 -0.01 -0.01
H17 -1.52 1.77 -2.25 0.00 0.00 0.00
H18 -0.61 3.26 -1.75 0.00 -0.03 0.01
H19 -1.88 1.16 0.16 -0.01 0.00 0.00
H20 -0.96 2.65 0.67 0.00 0.00 0.00